Bonds broken and formed, calculated (gas phase, 298.15 K, bond dissociation enthalpies in kcal/mol, machine-learned potential, ±0.6 kcal/mol)

CCC1CC(c2ccccc2)C(=O)O1 + BrBr (bromine) → Br (hydrogen bromide) + CC(Br)C1CC(c2ccccc2)C(=O)O1: ΔH -12.8 kcal/mol
  broken: H-C in CCC1CC(c2ccccc2)C(=O)O1 99.8, Br-Br in BrBr (bromine) 46.0
  formed: H-Br in Br (hydrogen bromide) 87.2, C-Br in CC(Br)C1CC(c2ccccc2)C(=O)O1 71.4

COc1cccc2ccccc12 (1-methoxynaphthalene) + Cl (hydrogen chloride) → ClCOc1cccc2ccccc12 + [H][H] (hydrogen): ΔH 14.2 kcal/mol
  broken: C-H in COc1cccc2ccccc12 (1-methoxynaphthalene) 97.8, Cl-H in Cl (hydrogen chloride) 103.0
  formed: C-Cl in ClCOc1cccc2ccccc12 82.5, H-H in [H][H] (hydrogen) 104.1